Calculated enthalpies of isomers (isolated molecules, 298.15 K):

C6H8O2S (±0.4 kcal/mol):

isomer	relative enthalpy (kcal/mol)
CC(=O)O[C@H]1C=C(S)C1	1.4
O=CC/C=C\C(=O)CS	0.0
CC#C/C=C/S(C)(=O)=O	33.1
C#CCC(=O)SCCO	20.3
C[C@H](OO)c1cccs1	40.8

C9H13NO3 (±0.6 kcal/mol):

isomer	relative enthalpy (kcal/mol)
COC(=O)C[C@](O)(C#N)C1CCC1	27.9
CC(C)[C@H]1C(=O)NC(=O)[C@@H]1[C@@H]1CO1	10.6
CO[C@](N)(O)COc1ccccc1	21.2
COC(CO)(OC)c1ccncc1	34.6
C=CCCC(=O)O[C@H](C=C)C(N)=O	18.3
O=CN(CCCO)Cc1ccco1	24.2
CC(=O)NC(=O)/C=C/[C@H](O)C1CC1	24.3
CC(=O)C/C=C\[C@H](C=O)NC(C)=O	15.9
Nc1ccc(CC(O)(O)CO)cc1	0.0
C=CO[C@H](/C=C\C(N)=O)CC(C)=O	29.5
C#CCC/N=C(\COC(C)=O)OC	58.8
COC(=O)N1C[C@H](C2CC2)CC1=O	12.8

C8H10O2 (±0.2 kcal/mol):

isomer	relative enthalpy (kcal/mol)
C#CC/C(C)=C/C(=O)OC	0.0
C#CC/C(C)=C\C(=O)OC	0.2

C9H14F3NOS (±0.7 kcal/mol):

isomer	relative enthalpy (kcal/mol)
FC(F)(F)O[C@H]1CCN[C@H]2CSCC[C@@H]21	0.0
FC(F)(F)O[C@H]1CSC[C@@H]2CNCC[C@H]21	3.7
FC(F)[C@H]1O[C@H]2NCSC[C@H]2CC[C@@H]1F	25.0
FC(F)(F)[C@]12CCOCC[C@H]1NCSC2	22.0
FC(F)(F)O[C@H]1C[C@@H]2CCCCS[C@@H]2N1	3.1
FC(F)(F)O[C@H]1CC[C@@H]2CNC[C@@H]2SC1	10.7
CC[C@]1(NC(=O)CSC)C[C@H]1C(F)(F)F	11.0